**Geometry of CS(=O)(=O)c1cccc(/C=C\CO)c1, C10H12O3S (computed, isolated molecules, Å, at the energy minimum)**

26
CS(=O)(=O)c1cccc(/C=C\CO)c1 C10H12O3S
H -1.5504 -1.0993 2.8962
C -0.7571 -0.8406 2.2072
H -4.0965 0.5795 -0.4904
H -1.2926 2.0270 -2.5910
H -0.2788 0.2244 -0.9752
H 3.5436 -1.0414 -2.3379
C -2.2874 1.7619 -0.9334
C -1.0909 -0.3930 0.9238
H 1.8226 -1.4794 -2.1322
S 2.5433 0.2315 -0.6812
C -3.0356 0.6395 -0.2845
O -1.8335 1.3279 -2.2161
C 1.5951 -0.6042 1.7420
C -0.0568 -0.0835 0.0371
H 3.0459 -2.0539 -0.9511
H 0.7979 -1.2698 3.6185
C 1.2628 -0.1852 0.4593
C 2.7530 -1.2502 -1.6204
O 2.0383 1.2391 -1.5686
O 3.7475 0.4534 0.0640
H -2.9507 2.6227 -1.0416
C 0.5669 -0.9393 2.6162
H -3.1726 -0.9995 0.9913
C -2.5049 -0.2753 0.5386
H -1.4415 2.0598 -0.3097
H 2.6325 -0.6522 2.0390

Rotational constants (GHz): 0.887, 0.466, 0.336